Bonds broken and formed (calculated, isolated molecules, 298.15 K, bond dissociation enthalpies in kcal/mol, ±0.5 kcal/mol):

C=CCC1=CC1C(=C)C + hydrogen chloride (Cl) → C=CC(Cl)C1=CC1C(=C)C + hydrogen ([H][H]): ΔH 16.2 kcal/mol
  broken: C-H in C=CCC1=CC1C(=C)C 75.3, Cl-H in hydrogen chloride (Cl) 103.0
  formed: C-Cl in C=CC(Cl)C1=CC1C(=C)C 58.0, H-H in hydrogen ([H][H]) 104.1